Tautomeric equilibria (calculated, gas phase, 298.15 K, ±0.4 kcal/mol)

tautomer A	tautomer B	ΔH (A to B) (kcal/mol)	ΔG (A to B) (kcal/mol)	B at equilibrium (%)
NCNCC(=O)O	NCNC=C(O)O	20.9	21.0	<1
NNCC(=O)O	NNC=C(O)O	24.6	24.7	<1
Nc1ccc(NCC(=O)O)cc1	Nc1ccc(N=CC(O)O)cc1	19.4	19.4	<1
Nc1ccc(NCC(=O)O)cc1	Nc1ccc(NC=C(O)O)cc1	21.2	21.2	<1
O=C(O)CNC(F)(F)F	OC(O)=CNC(F)(F)F	25.7	25.1	<1